Isomers (calculated, gas phase, 298.15 K, machine-learned potential, ±0.5 kcal/mol):

**C6H9ClO2S2**

isomer,relative enthalpy (kcal/mol)
C=C[C@@H](Cl)S/C=C/S(C)(=O)=O,1.3
C=C[C@@H](S/C=C\Cl)S(C)(=O)=O,0.0

**C4H6ClF3O2**

isomer,relative enthalpy (kcal/mol)
FC(F)(F)COCOCCl,24.8
COC[C@@H](Cl)OC(F)(F)F,22.9
FC(F)(F)OCOCCCl,17.2
OC[C@@H](Cl)COC(F)(F)F,10.4
O[C@@H](CCl)COC(F)(F)F,9.0
OC(O)(CCl)CC(F)(F)F,0.0

**C8H10ClN**

isomer,relative enthalpy (kcal/mol)
CC(C)c1ccc(Cl)cn1,1.0
CC(C)c1ccnc(Cl)c1,0.2
CC(C)c1cc(Cl)ccn1,0.0